Geometry and vibrations (calculated, isolated molecules, Å, at the energy minimum)

CC(=O)/C=C(\O)c1ccc(Cl)cc1, C10H9ClO2

Vibrational wavenumbers, cm⁻¹: 29, 50, 63, 101, 131, 152, 243, 251, 292, 331, 389, 412, 446, 481, 520, 589, 599, 639, 688, 732, 738, 788, 839, 847, 860, 947, 966, 972, 992, 1000, 1034, 1050, 1100, 1122, 1129, 1201, 1225, 1303, 1312, 1329, 1395, 1397, 1431, 1465, 1481, 1487, 1531, 1614, 1643, 1658, 1689, 3047, 3112, 3119, 3166, 3201, 3210, 3218, 3225, 3236
Zero-point energy: 104.7 kcal/mol
Entropy at 298.15 K (vibrations below 60 cm^-1 counted as 60): 461.4 J/(mol K)
Rotational constants (GHz): 2.536, 0.267, 0.243

22
CC(=O)/C=C(\O)c1ccc(Cl)cc1 C10H9ClO2
H 0.3776 2.3965 -1.1636
C 0.1502 0.7151 -0.3982
H -0.1030 2.8140 3.0701
H 0.2429 -3.7268 0.9883
Cl 0.3169 -5.1692 -1.4480
C 0.1987 -0.7380 -0.6356
H -0.4539 4.3692 2.2692
C 0.2357 -3.0173 0.1748
H -0.4789 0.6768 1.6296
O 0.4627 1.4479 -1.4580
C -0.1975 1.2907 0.7905
C 0.1994 -1.6534 0.4194
C -0.6400 3.3002 2.2571
H 0.2567 -0.5107 -2.7641
H 0.1908 -1.3066 1.4422
C -0.2271 2.7271 0.9310
O 0.0589 3.4830 -0.0091
C 0.2726 -3.4694 -1.1390
C 0.2479 -1.2154 -1.9468
C 0.2806 -2.5790 -2.2037
H -1.7040 3.1168 2.4104
H 0.3126 -2.9516 -3.2165

N#Cc1cnnc(Nc2nnsn2)c1, C6H3N7S

Vibrational wavenumbers, cm⁻¹: 40, 51, 82, 142, 165, 199, 289, 300, 333, 361, 463, 486, 539, 550, 579, 627, 639, 661, 726, 747, 756, 774, 857, 889, 918, 936, 982, 1038, 1060, 1151, 1169, 1186, 1214, 1319, 1324, 1394, 1479, 1529, 1577, 1617, 1638, 2288, 3216, 3248, 3604
Zero-point energy: 64.5 kcal/mol
Entropy at 298.15 K (vibrations below 60 cm^-1 counted as 60): 443.1 J/(mol K)
Rotational constants (GHz): 1.291, 0.344, 0.271

17
N#Cc1cnnc(Nc2nnsn2)c1 C6H3N7S
C 0.2024 0.5449 0.6099
H -1.2090 -1.8070 -1.2581
N 1.3740 0.0034 -2.0219
N 1.1860 -1.3477 -4.0510
C -0.6401 -0.4759 0.1549
C -0.0840 1.0338 1.8675
H -1.4252 0.8380 3.5598
C 0.3929 -0.8727 -2.0602
N -1.9184 -0.4813 2.0754
N -1.6586 -0.9630 0.8697
S 2.1494 -0.1533 -3.4419
C -1.1626 0.4879 2.5729
N 0.2692 -1.6452 -3.1966
N 1.3268 2.9287 2.9317
N -0.5213 -1.0928 -1.0744
H 1.0166 0.9199 0.0128
C 0.7018 2.0822 2.4496

CN(C)[C@H](C(=O)[C@@H]1CS1)N(O)B(O)O, C6H13BN2O4S

Vibrational wavenumbers, cm⁻¹: 22, 34, 44, 74, 104, 122, 154, 172, 189, 223, 251, 267, 293, 315, 334, 382, 393, 406, 437, 457, 481, 522, 559, 593, 606, 652, 669, 697, 724, 812, 884, 909, 937, 975, 986, 1035, 1056, 1074, 1081, 1084, 1107, 1120, 1124, 1154, 1171, 1190, 1223, 1330, 1336, 1365, 1393, 1399, 1448, 1455, 1470, 1472, 1478, 1483, 1497, 1514, 1532, 1771, 2961, 2980, 3046, 3069, 3082, 3123, 3128, 3142, 3212, 3244, 3804, 3839, 3887
Zero-point energy: 133.7 kcal/mol
Entropy at 298.15 K (vibrations below 60 cm^-1 counted as 60): 523.4 J/(mol K)
Rotational constants (GHz): 0.801, 0.440, 0.369

27
CN(C)[C@H](C(=O)[C@@H]1CS1)N(O)B(O)O C6H13BN2O4S
O 1.5635 0.1883 1.5182
C 1.2390 0.1015 0.3585
O -0.9779 -1.0996 1.6468
H -1.7607 -1.5693 1.3471
C -1.7416 0.2738 -1.9160
C -0.2144 0.3689 -0.0667
O -1.5059 0.9358 3.3501
C 3.6665 -0.1942 -0.3461
N -0.5535 -0.2914 -1.3017
H -1.5678 -2.0925 -0.7584
H -0.2414 1.4445 -0.2689
H -2.6432 0.1126 -1.3113
H -1.3944 -0.0069 3.4993
N -1.1195 0.1935 1.0502
O -1.1875 2.5199 1.6104
H -0.6186 -2.1431 -2.2447
H 4.3168 -0.8256 -0.9329
H -1.8910 -0.1868 -2.8911
H -1.6073 1.3448 -2.0559
C -0.6418 -1.7396 -1.2327
S 3.1974 1.3648 -1.1410
H 1.9011 -0.6706 -1.6015
H 0.1979 -2.1483 -0.6731
B -1.2514 1.2290 2.0489
H -1.2889 3.1390 2.3341
C 2.2431 -0.1327 -0.7313
H 3.8815 -0.1156 0.7097

CO[C@]1(C)CC[C@H](NO)CCS1, C8H17NO2S

Vibrational wavenumbers, cm⁻¹: 37, 110, 116, 140, 158, 192, 209, 222, 251, 262, 303, 321, 330, 351, 375, 384, 438, 490, 508, 560, 589, 642, 707, 768, 792, 847, 874, 888, 931, 941, 989, 1038, 1047, 1055, 1087, 1100, 1117, 1144, 1180, 1183, 1206, 1210, 1250, 1263, 1286, 1290, 1295, 1318, 1343, 1356, 1385, 1399, 1407, 1413, 1468, 1474, 1487, 1489, 1497, 1500, 1502, 1513, 1515, 1522, 3019, 3031, 3040, 3043, 3046, 3066, 3068, 3085, 3087, 3092, 3096, 3120, 3120, 3136, 3141, 3468, 3840
Zero-point energy: 159.5 kcal/mol
Entropy at 298.15 K (vibrations below 60 cm^-1 counted as 60): 468.7 J/(mol K)
Rotational constants (GHz): 1.640, 0.493, 0.450

29
CO[C@]1(C)CC[C@H](NO)CCS1 C8H17NO2S
C -0.4752 2.4148 -0.6296
S -0.4274 -0.0402 -1.7445
H 1.2712 1.5937 -3.1044
H 1.4901 3.1510 -2.2648
H 1.4357 -1.3578 -1.1220
H -0.2097 -0.2605 2.4908
C -1.1691 -1.2851 0.8883
H 0.6658 -2.3918 0.7994
O -0.9275 -2.4153 2.9537
H -0.9534 -3.3738 2.9647
H 1.4333 -0.1161 0.6938
H 0.2252 -2.2651 -1.9968
C -0.5632 -0.0064 1.4906
H -0.7284 2.7419 -1.6372
C 1.8322 2.1162 -2.3273
H 2.8886 2.1090 -2.5789
H -0.6789 -3.1026 -0.0722
C 0.3679 -1.5623 -1.1779
H 1.0167 1.4377 1.3557
H 0.0561 3.2194 -0.1206
O 1.7187 1.4514 -1.0842
C 0.4009 1.1705 -0.6418
N -1.8571 -2.1000 1.8951
H -1.3593 0.7319 1.6180
C -0.1723 -2.1608 0.1402
H -2.5335 -1.5036 2.3622
H -1.9656 -1.0182 0.1924
C 0.6231 0.6107 0.7596
H -1.4046 2.2116 -0.1023